One bond to hydrogen stretched or pressed: calculated positions (Å) and forces (kJ/mol/Å, ±0.9); atoms in the order of the SMILES, hydrogens last

| molecule | bond | relaxed length (Å) | length (Å) | force on H, away from its neighbour (kJ/mol/Å) | energy above the relaxed shape (kJ/mol) |
| --- | --- | --- | --- | --- | --- |
| COC(=O)[C@@H]1C=C(N(C)C)C1 | C6–H16 | 1.078 | 0.992 | 383.5 | 15.2 |

COC(=O)[C@@H]1C=C(N(C)C)C1:

C1: at (-2.000, -3.506, -1.465); force (1.9, -2.2, 4.8)
O2: at (-2.034, -2.087, -1.290); force (-0.6, 0.2, -1.3)
C3: at (-1.397, -1.647, -0.189); force (-0.9, 2.1, 1.6)
O4: at (-0.860, -2.384, 0.599); force (1.0, -0.7, 0.3)
C5: at (-1.423, -0.146, -0.126); force (3.1, -0.4, 0.3)
C6: at (-0.289, 0.521, -0.895); force (-79.4, -7.8, 362.0)
C7: at (0.243, 1.057, 0.224); force (-5.5, -3.0, 6.4)
N8: at (1.277, 1.912, 0.498); force (-2.0, -1.7, 0.0)
C9: at (2.175, 2.152, -0.610); force (1.8, 0.9, -0.2)
C10: at (1.929, 1.742, 1.782); force (-0.4, -1.5, -1.1)
C11: at (-0.793, 0.470, 1.154); force (0.6, 3.5, 6.2)
H12: at (-2.553, -3.702, -2.375); force (-1.6, -0.3, -2.0)
H13: at (-2.465, -4.004, -0.616); force (1.4, 1.3, -3.2)
H14: at (-0.973, -3.851, -1.558); force (-1.9, 0.6, 0.5)
H15: at (-2.425, 0.212, -0.365); force (0.0, 0.1, 0.5)
H16: at (-0.074, 0.547, -1.863); force (82.8, 9.3, -374.3)
H17: at (2.850, 2.968, -0.357); force (-0.4, -0.8, -0.8)
H18: at (1.598, 2.438, -1.487); force (-0.5, 0.2, 0.3)
H19: at (2.769, 1.264, -0.858); force (0.0, 0.0, 0.3)
H20: at (2.511, 2.632, 2.009); force (0.7, 1.0, 0.4)
H21: at (1.177, 1.612, 2.557); force (0.3, 0.3, 0.2)
H22: at (2.598, 0.872, 1.796); force (-0.7, 0.7, -0.3)
H23: at (-1.428, 1.199, 1.658); force (1.1, -1.9, -0.6)
H24: at (-0.432, -0.273, 1.862); force (-0.8, 0.1, 0.2)